**Bond strengths (computed, gas phase, 298.15 K, ±2 kJ/mol)**

O=C(O)C(Cc1ccc(Cl)cc1)B(O)O

bond,radicals formed,bond dissociation enthalpy (kJ/mol)
C-C,O=C(O)[CH]B(O)O + [CH2]c1ccc(Cl)cc1,296.7
C-H,O=C(O)C([CH]c1ccc(Cl)cc1)B(O)O + [H],367.1
C-H,O=C(O)[C](Cc1ccc(Cl)cc1)B(O)O + [H],369.3
C-C,O=[C]O + OB(O)[CH]Cc1ccc(Cl)cc1,377.0
C-Cl,O=C(O)C(Cc1cc[c]cc1)B(O)O + [Cl],406.6
C-B,O=C(O)[CH]Cc1ccc(Cl)cc1 + O[B]O,416.7
C-C,[CH2]C(B(O)O)C(=O)O + Clc1cc[c]cc1,432.6
O-H,[O]C(=O)C(Cc1ccc(Cl)cc1)B(O)O + [H],465.6
C-O,O=[C]C(Cc1ccc(Cl)cc1)B(O)O + [OH],467.9
C-H,O=C(O)C(Cc1[c]cc(Cl)cc1)B(O)O + [H],474.1
C-H,O=C(O)C(Cc1c[c]c(Cl)cc1)B(O)O + [H],480.3
O-H,[O]B(O)C(Cc1ccc(Cl)cc1)C(=O)O + [H],487.5
B-O,O=C(O)C([B]O)Cc1ccc(Cl)cc1 + [OH],631.3

OCc1cccc(NCC2CC2)c1

bond,radicals formed,bond dissociation enthalpy (kJ/mol)
C-N,[NH]c1cccc(CO)c1 + [CH2]C1CC1,297.4
C-O,[OH] + [CH2]c1cccc(NCC2CC2)c1,340.9
C-H,O[CH]c1cccc(NCC2CC2)c1 + [H],352.8
N-H,OCc1cccc([N]CC2CC2)c1 + [H],373.6
C-H,OCc1cccc(N[CH]C2CC2)c1 + [H],377.6
C-C,[CH2]Nc1cccc(CO)c1 + [CH]1CC1,378.1
C-C,[CH2]O + [c]1cccc(NCC2CC2)c1,414.1
C-N,OCc1c[c]ccc1 + [NH]CC1CC1,422.4
O-H,[O]Cc1cccc(NCC2CC2)c1 + [H],437.5
C-H,OCc1cccc(NC[C]2CC2)c1 + [H],448.9
C-H,OCc1cccc(NCC2[CH]C2)c1 + [H],456.4
C-H,OCc1c[c]cc(NCC2CC2)c1 + [H],469.4
C-H,OCc1cc[c]c(NCC2CC2)c1 + [H],471.6
C-H,OCc1[c]c(NCC2CC2)ccc1 + [H],474.2
C-H,OCc1[c]ccc(NCC2CC2)c1 + [H],475.8

O=C(O)N1CCC(CO)CC1=O

bond,radicals formed,bond dissociation enthalpy (kJ/mol)
C-C,O=C(O)N1CC[CH]CC1=O + [CH2]O,356.4
C-H,O=C(O)N1CCC(CO)[CH]C1=O + [H],390.5
C-H,O=C(O)N1[CH]CC(CO)CC1=O + [H],396.2
C-O,[CH2]C1CCN(C(=O)O)C(=O)C1 + [OH],397.1
C-H,O=C(O)N1CCC([CH]O)CC1=O + [H],399.1
C-H,O=C(O)N1CC[C](CO)CC1=O + [H],409.2
C-H,O=C(O)N1C[CH]C(CO)CC1=O + [H],418.9
C-N,O=[C]O + O=C1CC(CO)CC[N]1,439.2
O-H,[O]CC1CCN(C(=O)O)C(=O)C1 + [H],441.5
O-H,[O]C(=O)N1CCC(CO)CC1=O + [H],471.1
C-O,O=[C]N1CCC(CO)CC1=O + [OH],474.8